Bonds broken and formed, calculated (isolated molecules, 298.15 K, bond dissociation enthalpies in kJ/mol, ±3 kJ/mol)

O=C(O)CSC(=O)Cc1ccc(F)cc1 + methane, C -> CC(=O)SCC(=O)O + Cc1ccc(F)cc1: ΔH 8 kJ/mol
  broken: C-C in O=C(O)CSC(=O)Cc1ccc(F)cc1 299, C-H in methane, C 438
  formed: C-C in CC(=O)SCC(=O)O 354, C-H in Cc1ccc(F)cc1 375

C#Cc1cccc(S(=O)(=O)NCOC(C)=O)c1 + chlorine, ClCl -> C#Cc1cccc(S(=O)(=O)NCOC(C)=O)c1Cl + hydrogen chloride, Cl: ΔH -106 kJ/mol
  broken: C-H in C#Cc1cccc(S(=O)(=O)NCOC(C)=O)c1 484, Cl-Cl in chlorine, ClCl 242
  formed: C-Cl in C#Cc1cccc(S(=O)(=O)NCOC(C)=O)c1Cl 401, H-Cl in hydrogen chloride, Cl 431

CC(C)(C)COCc1ccc(C#N)cc1 + hydrogen bromide, Br -> CC(C)(C)CBr + N#Cc1ccc(CO)cc1: ΔH -9 kJ/mol
  broken: C-O in CC(C)(C)COCc1ccc(C#N)cc1 368, Br-H in hydrogen bromide, Br 365
  formed: C-Br in CC(C)(C)CBr 303, O-H in N#Cc1ccc(CO)cc1 439